# Bonds broken and formed (computed, isolated molecules, 298.15 K, bond dissociation enthalpies in kJ/mol, machine-learned potential, ±2 kJ/mol)

CC1CC(=O)N(C(N)=O)C1 + [H][H] (hydrogen) → CC1CNC(=O)C1 + NC=O (formamide)
Broken: N-C in CC1CC(=O)N(C(N)=O)C1 434.8, H-H in [H][H] (hydrogen) 435.4
Formed: N-H in CC1CNC(=O)C1 452.0, C-H in NC=O (formamide) 392.6
ΔH = 870.2 - 844.6 = 25.6 kJ/mol